**Proton affinities, calculated (isolated molecules, 298.15 K, ±0.5 kcal/mol)**

CN(C)c1ccnc(F)n1:

ion formed,atom,proton affinity (kcal/mol)
CN(C)c1cc[nH+]c(F)n1,N,226.0
CN(C)c1ccnc(F)[nH+]1,N,216.4
C[NH+](C)c1ccnc(F)n1,N,207.0

CN(C)c1ccnc(N(C)C)n1:

ion formed,atom,proton affinity (kcal/mol)
CN(C)c1cc[nH+]c(N(C)C)n1,N,241.7
CN(C)c1ccnc(N(C)C)[nH+]1,N,233.3
CN(C)c1ccnc([NH+](C)C)n1,N,228.7
CN(C)c1nccc([NH+](C)C)n1,N,221.6

CN(C)c1ccnc(N)n1:

ion formed,atom,proton affinity (kcal/mol)
CN(C)c1cc[nH+]c(N)n1,N,237.3
CN(C)c1ccnc(N)[nH+]1,N,227.9
C[NH+](C)c1ccnc(N)n1,N,218.6
CN(C)c1ccnc([NH3+])n1,N,214.8

CN(C)c1ccnc(O)n1:

ion formed,atom,proton affinity (kcal/mol)
CN(C)c1cc[nH+]c(O)n1,N,234.2
CN(C)c1ccnc(O)[nH+]1,N,225.9
C[NH+](C)c1ccnc(O)n1,N,213.3
CN(C)c1ccnc([OH2+])n1,O,186.9